Calculated forces (±0.009 eV/Å), one bond to hydrogen stretched or pressed. Atoms in the order of the SMILES, hydrogens last

molecule,bond,relaxed length (Å),length (Å),"force on H, away from its neighbour (eV/Å)",energy above the relaxed shape (eV)
C=C(C#N)/C=C/c1ccc(OC)cc1,C1–H15,1.07,0.95,6.77,0.39